Enthalpies of isomers, calculated (gas phase, 298.15 K)

C4H6N2O4 (±0.009 eV)

| isomer | relative enthalpy (eV) |
| --- | --- |
| O=N[C@@H](C[N+](=O)[O-])[C@@H]1CO1 | 0.000 |
| O=N[C@@H](C[N+](=O)[O-])[C@H]1CO1 | 0.007 |

C6H9BO2 (±0.008 eV)

| isomer | relative enthalpy (eV) |
| --- | --- |
| CC#C/C=C(/C)B(O)O | 0.000 |
| CC#C/C=C(\C)B(O)O | 0.091 |

C6H11NO4 (±0.009 eV)

| isomer | relative enthalpy (eV) |
| --- | --- |
| O=C(O)[C@@H](NCCO)[C@H]1CO1 | 0.000 |
| O=C(O)[C@@H](NCCO)[C@@H]1CO1 | 0.070 |

C14H17NO (±0.011 eV)

| isomer | relative enthalpy (eV) |
| --- | --- |
| CN(C)/C=C/C=C/C=C\Oc1ccccc1 | 0.000 |
| CN(C)/C=C/C=C/C=C/Oc1ccccc1 | 0.016 |
| CN(C)/C=C/C=C\C=C/Oc1ccccc1 | 0.035 |
| CN(C)/C=C/C=C\C=C\Oc1ccccc1 | 0.048 |

C10H10FNO4 (±0.03 eV)

| isomer | relative enthalpy (eV) |
| --- | --- |
| COC(=O)[C@@H](F)Cc1ccc([N+](=O)[O-])cc1 | 0.000 |
| O=C(Cc1ccc([N+](=O)[O-])cc1)[C@@H](O)CF | 0.336 |

C6H6FNO (±0.018 eV)

| isomer | relative enthalpy (eV) |
| --- | --- |
| Fc1coc(C2CC2)n1 | 0.000 |
| Fc1nc(C2CC2)co1 | 0.110 |
| Fc1cc(C2CC2)no1 | 1.075 |

C8H14N2O3 (±0.01 eV)

| isomer | relative enthalpy (eV) |
| --- | --- |
| CC(=O)N[C@@H]1CCC[C@H]([N+](=O)[O-])C1 | 0.000 |
| CC(=O)N[C@@H]1CCC[C@@H]([N+](=O)[O-])C1 | 0.035 |

C14H19ClO (±0.011 eV)

| isomer | relative enthalpy (eV) |
| --- | --- |
| COC[C@H]1CC[C@H](c2ccc(Cl)cc2)CC1 | 0.000 |
| COC[C@H]1CC[C@@H](c2ccc(Cl)cc2)CC1 | 0.071 |